Bond lengths and angles (calculated, gas phase, atoms numbered as in the SMILES, hydrogens last):

CCOc1ccc(NS(=O)(=O)c2nnns2)cc1

| bond | length (Å) |
| --- | --- |
| C1-C2 | 1.507 |
| C2-O3 | 1.423 |
| O3-C4 | 1.355 |
| C4:C5 | 1.393 |
| C5:C6 | 1.394 |
| C6:C7 | 1.386 |
| C7-N8 | 1.433 |
| N8-S9 | 1.622 |
| S9=O10 | 1.418 |
| S9=O11 | 1.421 |
| S9-C12 | 1.778 |
| C12:N13 | 1.307 |
| N13:N14 | 1.356 |
| N14:N15 | 1.281 |
| N15:S16 | 1.673 |
| C7:C17 | 1.394 |
| C17:C18 | 1.382 |
| C18:C4 | 1.399 |
| S16:C12 | 1.688 |

| angle | value (degrees) |
| --- | --- |
| C1-C2-O3 | 107.3 |
| C2-O3-C4 | 117.5 |
| O3-C4-C5 | 124.5 |
| O3-C4-C18 | 115.7 |
| C5-C4-C18 | 119.9 |
| C4-C5-C6 | 119.5 |
| C5-C6-C7 | 120.4 |
| C6-C7-N8 | 120.2 |
| C6-C7-C17 | 120.2 |
| N8-C7-C17 | 119.6 |
| C7-N8-S9 | 119.6 |
| N8-S9-O10 | 107.2 |
| N8-S9-O11 | 109.2 |
| N8-S9-C12 | 104.1 |

CCOc1ccc(OC(=O)Nc2cccc(C)c2)c(B(O)O)c1

| bond | length (Å) |
| --- | --- |
| C1-C2 | 1.508 |
| C2-O3 | 1.420 |
| O3-C4 | 1.359 |
| C4:C5 | 1.396 |
| C5:C6 | 1.382 |
| C6:C7 | 1.389 |
| C7-O8 | 1.392 |
| O8-C9 | 1.368 |
| C9=O10 | 1.201 |
| C9-N11 | 1.359 |
| N11-C12 | 1.402 |
| C12:C13 | 1.393 |
| C13:C14 | 1.391 |
| C14:C15 | 1.388 |
| C15:C16 | 1.395 |
| C16-C17 | 1.503 |
| C16:C18 | 1.389 |
| C7:C19 | 1.389 |
| C19-B20 | 1.569 |
| B20-O21 | 1.359 |
| B20-O22 | 1.369 |
| C19:C23 | 1.407 |
| C23:C4 | 1.390 |
| C18:C12 | 1.397 |

| angle | value (degrees) |
| --- | --- |
| C1-C2-O3 | 107.3 |
| C2-O3-C4 | 117.5 |
| O3-C4-C5 | 115.7 |
| O3-C4-C23 | 124.7 |
| C5-C4-C23 | 119.6 |
| C4-C5-C6 | 119.9 |
| C5-C6-C7 | 119.8 |
| C6-C7-O8 | 118.0 |
| C6-C7-C19 | 122.0 |
| O8-C7-C19 | 119.9 |
| C7-O8-C9 | 115.2 |
| O8-C9-O10 | 124.3 |
| O8-C9-N11 | 107.8 |
| O10-C9-N11 | 128.0 |

CCOc1ccc(OC)cc1C(F)F

| bond | length (Å) |
| --- | --- |
| C1-C2 | 1.508 |
| C2-O3 | 1.421 |
| O3-C4 | 1.362 |
| C4:C5 | 1.394 |
| C5:C6 | 1.387 |
| C6:C7 | 1.392 |
| C7-O8 | 1.361 |
| O8-C9 | 1.414 |
| C7:C10 | 1.391 |
| C10:C11 | 1.392 |
| C11-C12 | 1.497 |
| C12-F13 | 1.364 |
| C12-F14 | 1.361 |
| C11:C4 | 1.394 |

| angle | value (degrees) |
| --- | --- |
| C1-C2-O3 | 107.2 |
| C2-O3-C4 | 117.4 |
| O3-C4-C5 | 124.6 |
| O3-C4-C11 | 116.2 |
| C5-C4-C11 | 119.3 |
| C4-C5-C6 | 119.9 |
| C5-C6-C7 | 120.8 |
| C6-C7-O8 | 116.1 |
| C6-C7-C10 | 119.4 |
| O8-C7-C10 | 124.5 |
| C7-O8-C9 | 116.7 |
| C7-C10-C11 | 119.9 |
| C10-C11-C12 | 120.6 |
| C10-C11-C4 | 120.7 |

CCOc1ccc(S(=O)(=O)COC)c([C@@H](C)[C@@H]2CC[C@@H]2Br)c1

| bond | length (Å) |
| --- | --- |
| C1-C2 | 1.514 |
| C2-O3 | 1.426 |
| O3-C4 | 1.353 |
| C4:C5 | 1.391 |
| C5:C6 | 1.388 |
| C6:C7 | 1.390 |
| C7-S8 | 1.767 |
| S8=O9 | 1.437 |
| S8=O10 | 1.437 |
| S8-C11 | 1.800 |
| C11-O12 | 1.386 |
| O12-C13 | 1.424 |
| C7:C14 | 1.411 |
| C14-C15 | 1.515 |
| C15-C16 | 1.532 |
| C15-C17 | 1.521 |
| C17-C18 | 1.546 |
| C18-C19 | 1.545 |
| C19-C20 | 1.538 |
| C20-Br21 | 1.947 |
| C14:C22 | 1.388 |
| C22:C4 | 1.397 |
| C20-C17 | 1.545 |

| angle | value (degrees) |
| --- | --- |
| C1-C2-O3 | 112.0 |
| C2-O3-C4 | 118.5 |
| O3-C4-C5 | 125.2 |
| O3-C4-C22 | 115.0 |
| C5-C4-C22 | 119.8 |
| C4-C5-C6 | 118.6 |
| C5-C6-C7 | 121.5 |
| C6-C7-S8 | 115.3 |
| C6-C7-C14 | 120.6 |
| S8-C7-C14 | 124.2 |
| C7-S8-O9 | 107.3 |
| C7-S8-O10 | 110.5 |
| C7-S8-C11 | 105.2 |
| O9-S8-O10 | 119.6 |

CCOc1ccc(S(=O)(=O)COC)c([C@@H](C)[C@@H]2CC[C@H]2Br)c1

| bond | length (Å) |
| --- | --- |
| C1-C2 | 1.514 |
| C2-O3 | 1.426 |
| O3-C4 | 1.351 |
| C4:C5 | 1.393 |
| C5:C6 | 1.387 |
| C6:C7 | 1.391 |
| C7-S8 | 1.763 |
| S8=O9 | 1.437 |
| S8=O10 | 1.438 |
| S8-C11 | 1.814 |
| C11-O12 | 1.386 |
| O12-C13 | 1.424 |
| C7:C14 | 1.407 |
| C14-C15 | 1.514 |
| C15-C16 | 1.528 |
| C15-C17 | 1.522 |
| C17-C18 | 1.550 |
| C18-C19 | 1.547 |
| C19-C20 | 1.531 |
| C20-Br21 | 1.940 |
| C14:C22 | 1.387 |
| C22:C4 | 1.395 |
| C20-C17 | 1.538 |

| angle | value (degrees) |
| --- | --- |
| C1-C2-O3 | 111.9 |
| C2-O3-C4 | 118.6 |
| O3-C4-C5 | 125.1 |
| O3-C4-C22 | 115.1 |
| C5-C4-C22 | 119.8 |
| C4-C5-C6 | 118.8 |
| C5-C6-C7 | 121.2 |
| C6-C7-S8 | 115.9 |
| C6-C7-C14 | 120.6 |
| S8-C7-C14 | 123.5 |
| C7-S8-O9 | 110.3 |
| C7-S8-O10 | 107.3 |
| C7-S8-C11 | 105.9 |
| O9-S8-O10 | 119.7 |